Geometry (computed, isolated molecules, Å, at the energy minimum)

41
C14H23N3O
H 1.421 0.968 1.081
H 5.716 -1.047 2.125
C 0.474 0.488 0.845
H -4.394 3.032 -2.607
H -0.023 1.929 -2.130
C -0.595 -1.598 0.174
C -0.999 -0.470 -0.790
H -1.053 -0.825 -1.821
H -2.387 0.316 0.665
C -2.607 1.467 -1.122
C -4.381 3.263 -1.541
H -1.580 3.376 -1.295
H 3.192 -3.883 0.102
H 2.984 -0.312 1.768
H -0.302 0.974 1.440
H 5.672 -4.432 -0.048
H -3.944 2.295 0.335
N 6.112 -2.790 1.055
N 5.284 -3.649 0.441
C -1.459 2.420 -0.787
N -0.135 1.910 -1.125
H 2.395 -1.691 2.699
H -1.457 -1.970 0.728
H -3.702 4.101 -1.390
C 5.300 -1.873 1.573
H -2.600 1.295 -2.207
C 2.739 -1.377 1.705
H -4.719 1.260 -0.844
C -3.964 2.042 -0.730
H -5.380 3.595 -1.261
H -0.148 -2.444 -0.346
O 1.713 -1.615 0.763
C 0.136 0.563 -0.643
H 1.008 0.198 -1.189
C -2.349 0.142 -0.417
H -1.489 2.629 0.288
C 0.471 -1.015 1.123
C 3.946 -2.147 1.293
H -3.145 -0.573 -0.640
C 3.980 -3.308 0.554
H 0.266 -1.246 2.173
SMILES: CC[C@H]1CN[C@H]2C[C@H](OCc3cn[nH]c3)C[C@H]2C1

41
C14H23N3O
O 2.038 -1.350 -0.529
C 2.717 -3.093 -3.023
H -2.528 3.616 1.034
H 2.390 -4.397 -4.659
H -0.508 4.484 2.285
H 3.194 -3.769 -2.336
H -1.619 -1.437 1.955
H -0.258 1.655 3.371
H 3.664 -0.754 -1.522
C -1.299 1.929 1.495
C -1.339 -0.238 0.155
H 0.399 -0.519 2.962
H -0.394 2.307 1.009
H -2.297 1.618 -0.398
C -0.092 -0.092 -0.719
H -2.033 4.997 3.003
C -0.799 -0.979 1.382
H 0.996 -2.223 1.423
H -1.756 0.724 3.210
C -2.069 1.052 0.509
H 1.347 -0.516 -4.458
H 0.556 0.688 -0.318
H -3.031 0.795 0.968
N -0.039 -0.034 2.190
C 1.760 -1.458 -4.136
H -1.105 3.705 3.747
C 0.139 -2.023 0.779
C 2.602 -0.860 -1.733
H 2.209 0.135 -1.966
C 2.379 -1.761 -2.907
H 0.337 -2.108 -1.386
C -2.149 3.118 1.930
H -0.337 0.146 -1.754
H -2.038 -0.910 -0.354
C 0.622 -1.444 -0.564
N 2.305 -3.487 -4.247
N 1.718 -2.507 -4.953
H -3.028 2.747 2.467
H -0.391 -2.962 0.622
C -0.855 1.070 2.673
C -1.407 4.131 2.792
SMILES: CC[C@H]1CN[C@@H]2C[C@H](OCc3cn[nH]c3)C[C@@H]2C1

43
C14H22N6O
H 2.190 -2.242 -1.165
H 1.166 0.002 2.485
H -0.725 0.968 -4.908
H 2.459 -2.379 1.245
C 0.086 -1.645 3.224
N -2.718 -0.126 0.855
C 0.065 1.577 -4.473
H -0.847 -2.186 2.999
H -0.665 -1.317 5.273
H -2.902 -0.554 2.809
C -0.938 1.670 -2.272
C 0.560 -1.324 0.932
C 1.407 -2.501 1.510
H 0.902 0.924 -4.200
H -0.773 1.394 2.285
H 1.182 -3.379 3.376
H 0.739 0.351 -0.403
C -1.369 0.321 -2.350
H -0.369 -1.720 0.513
H -1.254 -0.262 -3.254
C 0.220 3.619 -3.094
H 2.253 -0.197 0.280
C 0.259 -0.544 2.202
C 1.567 -1.376 -1.390
C 1.305 -0.545 -0.141
O -0.951 0.268 4.002
N -0.433 2.346 -3.350
N -1.923 -0.275 -1.324
H 0.404 2.269 -5.237
H 0.630 -1.741 -1.811
H 0.829 -0.441 4.846
H -0.420 4.241 -2.477
N -1.577 1.707 -0.062
N 1.267 -2.449 2.992
C -2.257 -0.132 2.041
H 2.080 -0.792 -2.155
H 1.174 3.495 -2.573
C -2.015 0.466 -0.201
N -1.027 2.322 -1.113
H 1.070 -3.456 1.101
C -0.124 -0.820 4.471
H 0.393 4.110 -4.048
C -0.920 0.353 2.560
SMILES: CC[C@H]1CN[C@H]2CO[C@H](/C=N\c3ncc(N(C)C)nn3)[C@H]12

43
C15H20N4O4
H 2.151 -2.688 -2.652
H 0.623 -4.486 -3.275
H -4.229 -2.385 6.090
H -0.691 -3.304 -3.614
O 0.002 -3.311 -1.619
C -1.798 -0.282 2.607
H 0.525 0.695 -1.980
H 1.864 -1.402 -4.723
O -0.537 3.339 0.795
H -3.802 0.790 5.304
C -1.237 3.157 1.747
N -3.419 -1.202 4.910
H 2.154 1.173 0.046
C 1.109 -1.037 -0.850
H 3.001 3.247 -1.043
C 2.116 -0.211 -3.087
H 3.112 -0.620 -2.855
C 1.464 0.185 -1.742
N -1.574 1.866 2.227
C 0.363 -1.921 -1.819
C 1.185 -2.305 -3.012
C 2.290 2.595 -1.547
C -0.354 0.424 0.594
C -1.201 0.622 1.760
C -2.503 0.489 3.558
H -0.534 -1.382 -2.149
H -0.254 1.265 -0.072
H 2.262 0.692 -3.678
N -2.368 1.787 3.326
C 0.290 -0.727 0.366
C 0.225 -3.500 -3.054
H 1.292 2.997 -1.371
O -1.787 4.118 2.473
H 3.419 0.806 -1.103
H -2.299 3.687 3.182
N 1.335 -1.173 -3.890
C -3.311 0.049 4.682
C 2.391 1.169 -1.018
H -1.765 -1.354 2.543
O -4.226 -1.428 6.020
H 2.494 2.646 -2.616
H 2.029 -1.544 -0.541
H 0.194 -1.538 1.080
SMILES: CC[C@H]1CN[C@@H]2CO[C@H]2[C@@H]1/C=C/c1cc(/C=N/O)nn1C(=O)O

27
C8H17NO
H -1.776 0.527 -1.069
H -1.646 -0.394 2.355
H -0.771 2.583 -2.088
H 2.160 -1.304 -1.395
H -2.396 1.444 1.125
H 1.333 -3.506 -0.463
O -2.386 3.150 -0.912
H -0.427 3.191 -0.470
C -1.043 1.133 -0.524
H 1.086 1.175 -0.259
C -1.103 2.557 -1.045
C 0.342 0.534 -0.748
H 0.760 -0.263 1.858
H 0.585 0.523 -1.814
H 1.880 -3.009 1.136
C 2.043 -2.871 0.068
C -1.392 1.062 0.955
H 0.026 -1.868 1.698
H 3.046 -3.229 -0.159
C 1.877 -1.414 -0.345
H -0.234 -1.527 -0.712
N -1.324 -0.322 1.400
H 2.567 -0.786 0.225
H -0.688 1.712 1.503
H -3.005 2.636 -1.435
C 0.025 -0.859 1.288
C 0.461 -0.875 -0.172
SMILES: CC[C@H]1CNC[C@@H](CO)C1

29
C8H18N2S
H -3.803 -0.737 2.012
H 2.111 0.978 -0.825
H 3.278 -1.856 -1.249
H 2.378 -1.081 0.591
H 0.866 -1.578 -1.892
C 1.334 0.203 -0.804
H -0.769 0.092 -1.102
H 1.290 -0.213 -2.903
C -1.778 1.487 0.673
C -2.158 0.064 1.090
N -0.388 1.608 0.271
H 1.501 0.241 1.352
S 0.132 -1.656 0.965
C -0.028 0.876 -0.937
H -2.494 1.812 -0.092
H -2.356 -0.539 0.203
H -0.136 2.581 0.189
H -0.040 1.508 -1.832
C 2.989 -1.253 -2.108
H 3.695 -0.425 -2.187
H -1.541 -1.375 2.550
N -3.428 0.179 1.805
C 1.462 -0.494 0.552
C 1.561 -0.739 -1.983
H -3.289 0.648 2.692
H -1.923 2.134 1.542
C -1.059 -0.647 1.896
H -0.509 0.055 2.525
H 3.102 -1.874 -2.995
SMILES: CC[C@H]1CNC[C@H](N)CSC1